## Vibrations (computed, isolated molecules, harmonic)

### FC(F)COCOCc1ccco1, C8H10F2O3

Vibrational wavenumbers, cm⁻¹: 19, 40, 47, 77, 110, 127, 159, 248, 278, 324, 371, 389, 466, 488, 569, 612, 629, 657, 756, 787, 838, 886, 901, 903, 939, 965, 982, 997, 1035, 1096, 1111, 1114, 1131, 1150, 1178, 1187, 1213, 1243, 1261, 1305, 1311, 1343, 1358, 1410, 1421, 1433, 1442, 1455, 1485, 1510, 1517, 1548, 1651, 3027, 3032, 3035, 3096, 3100, 3120, 3149, 3255, 3267, 3291
Zero-point energy: 472 kJ/mol
Entropy at 298.15 K (vibrations below 60 cm^-1 counted as 60): 466.6 J/(mol K)
Rotational constants (GHz): 1.292, 0.471, 0.381

### COc1ccc([SiH2]OCc2ccccc2)cc1, C14H16O2Si

Vibrational wavenumbers, cm⁻¹: 23, 26, 47, 52, 64, 96, 140, 159, 191, 216, 261, 275, 299, 331, 352, 405, 408, 417, 482, 494, 526, 599, 627, 630, 634, 658, 708, 731, 742, 775, 798, 815, 823, 828, 844, 858, 908, 927, 958, 962, 984, 986, 1004, 1008, 1019, 1031, 1048, 1078, 1104, 1108, 1127, 1147, 1172, 1183, 1197, 1204, 1213, 1238, 1284, 1290, 1317, 1335, 1342, 1358, 1403, 1432, 1479, 1488, 1507, 1514, 1517, 1533, 1544, 1610, 1634, 1646, 1654, 2219, 2273, 3011, 3021, 3080, 3090, 3156, 3164, 3165, 3171, 3176, 3185, 3194, 3202, 3204, 3219
Zero-point energy: 696 kJ/mol
Entropy at 298.15 K (vibrations below 60 cm^-1 counted as 60): 537.9 J/(mol K)
Rotational constants (GHz): 0.587, 0.385, 0.274

### C=C[C@H](N/C=C\[SiH3])C(F)F, C6H11F2NSi

Vibrational wavenumbers, cm⁻¹: 41, 61, 72, 75, 90, 123, 181, 233, 303, 321, 354, 407, 450, 500, 560, 600, 641, 663, 688, 755, 762, 809, 932, 958, 960, 962, 978, 998, 1020, 1052, 1098, 1138, 1158, 1164, 1194, 1287, 1307, 1315, 1337, 1389, 1400, 1433, 1460, 1492, 1670, 1700, 2219, 2240, 2252, 3001, 3105, 3150, 3155, 3160, 3175, 3246, 3561
Zero-point energy: 421 kJ/mol
Entropy at 298.15 K (vibrations below 60 cm^-1 counted as 60): 461.7 J/(mol K)
Rotational constants (GHz): 1.706, 0.566, 0.438

### O/N=C(/Cc1cccs1)c1ccccc1, C12H11NOS

Vibrational wavenumbers, cm⁻¹: 17, 30, 33, 61, 119, 185, 213, 244, 285, 336, 358, 405, 417, 469, 477, 509, 568, 589, 615, 629, 685, 704, 708, 712, 743, 762, 797, 842, 857, 870, 912, 922, 937, 988, 998, 1007, 1018, 1048, 1059, 1086, 1099, 1109, 1152, 1174, 1202, 1219, 1281, 1302, 1320, 1330, 1358, 1395, 1397, 1472, 1481, 1483, 1532, 1581, 1627, 1651, 1696, 3053, 3110, 3178, 3186, 3196, 3205, 3207, 3217, 3224, 3255, 3841
Zero-point energy: 531 kJ/mol
Entropy at 298.15 K (vibrations below 60 cm^-1 counted as 60): 480.7 J/(mol K)
Rotational constants (GHz): 0.765, 0.428, 0.342